Computed electron affinities of radicals (gas phase, 298.15 K, machine-learned potential, ±0.6 kcal/mol):

radical: anion, electron affinity (kcal/mol)
COC(=O)[C]1CC(C=O)CO1: COC(=O)[C-]1CC(C=O)CO1, 30.8
CC(C)(C)CNC(=O)[C](O)CC(N)=O: CC(C)(C)CNC(=O)[C-](O)CC(N)=O, 34.4
[CH2]C(=O)NCC#CBr: [CH2-]C(=O)NCC#CBr, 41.2
COC(=O)C1C[C](C=O)CO1: COC(=O)C1C[C-](C=O)CO1, 46.5
CC(C)(C)CNC(=O)C(O)[CH]C(N)=O: CC(C)(C)CNC(=O)C(O)[CH-]C(N)=O, 52.3
CC(=O)[N]CC#CBr: CC(=O)[N-]CC#CBr, 69.7
CC(C)(C)CNC(=O)C(O)CC([NH])=O: CC(C)(C)CNC(=O)C(O)CC([NH-])=O, 81.9
CC(C)(C)C[N]C(=O)C(O)CC(N)=O: CC(C)(C)C[N-]C(=O)C(O)CC(N)=O, 83.4